## Computed tautomers (gas phase, 298.15 K, from a machine-learned potential, ±0.02 eV)

| tautomer A | tautomer B | ΔH (A to B) (eV) | ΔG (A to B) (eV) | B at equilibrium (%) |
| --- | --- | --- | --- | --- |
| CC(Oc1ccccc1)c1n[nH]nc1F | CC(Oc1ccccc1)c1nn[nH]c1F | 0.303 | 0.300 | <1 |
| CC(Oc1ccccc1)c1n[nH]nc1F | CC(Oc1ccccc1)c1[nH]nnc1F | 0.141 | 0.137 | <1 |
| COC(=O)C1CCC(=O)O1 | COC(O)=C1CCC(=O)O1 | 1.113 | 1.088 | <1 |
| COC(=O)C1CCC(=O)O1 | COC(=O)C1CC=C(O)O1 | 1.083 | 1.055 | <1 |
| COC(=O)C1CCC(=O)O1 | COC(O)=C1CC=C(O)O1 | 2.206 | 2.170 | <1 |